**Tautomeric equilibria, computed (isolated molecules, 298.15 K, ±0.02 eV)**

| tautomer A | tautomer B | ΔH (A to B) (eV) | ΔG (A to B) (eV) |
| --- | --- | --- | --- |
| OC1=NC(C2CO2)CC1 | O=C1CCC(C2CO2)N1 | -0.470 | -0.483 |
| OC1=CCC(C2CO2)N1 | O=C1CCC(C2CO2)N1 | -1.119 | -1.132 |
| COC(O)=C1C=c2cccc(C3CC3)c2=N1 | COC(=O)c1cc2cccc(C3CC3)c2[nH]1 | -1.429 | -1.442 |
| COC(=O)C1C=c2cccc(C3CC3)c2=N1 | COC(=O)c1cc2cccc(C3CC3)c2[nH]1 | -1.517 | -1.508 |
| [O-][N+](O)=C1CCCc2c(ccc3ccnnc23)C1 | O=[N+]([O-])C1CCCc2c(ccc3ccnnc23)C1 | -0.472 | -0.475 |
| C=C(O)OCC=NC=C(O)OC | COC(=O)CN=CCOC(C)=O | -1.822 | -1.857 |
| C=C(O)OCC=NCC(=O)OC | COC(=O)CN=CCOC(C)=O | -1.143 | -1.163 |
| COC(O)=CN=CCOC(C)=O | COC(=O)CN=CCOC(C)=O | -0.664 | -0.705 |